Calculated conformers (isolated molecules, atoms numbered as in the SMILES, hydrogens last, from a machine-learned potential, ±0.4 kJ/mol):

C=C[C@H](C#N)O/C=C\c1ccc(F)cc1:

| conformer | shape | energy above the lowest (kJ/mol) |
| --- | --- | --- |
| 1 | C1-C2-C3-C4 -1°; C2-C3-O6-C7 -167°; C3-O6-C7-C8 -170°; C7-C8-C9-C10 179° | 0.0 |
| 2 | C1-C2-C3-C4 -3°; C2-C3-O6-C7 -170°; C3-O6-C7-C8 164°; C7-C8-C9-C10 -172° | 0.2 |
| 3 | C1-C2-C3-C4 -116°; C2-C3-O6-C7 -174°; C3-O6-C7-C8 -177°; C7-C8-C9-C10 -4° | 2.6 |
| 4 | C1-C2-C3-C4 129°; C2-C3-O6-C7 -167°; C3-O6-C7-C8 -170°; C7-C8-C9-C10 7° | 2.8 |
| 5 | C1-C2-C3-C4 -3°; C2-C3-O6-C7 -80°; C3-O6-C7-C8 161°; C7-C8-C9-C10 -175° | 4.7 |

C=C[C@H](C)O/C=C/C(=O)OC:

| conformer | shape | energy above the lowest (kJ/mol) |
| --- | --- | --- |
| 1 | C1-C2-C3-C4 -112°; C2-C3-O5-C6 -77°; C3-O5-C6-C7 0°; C6-C7-C8-O9 -2°; C7-C8-O10-C11 -180° | 0.0 |
| 2 | C1-C2-C3-C4 -123°; C2-C3-O5-C6 -72°; C3-O5-C6-C7 174°; C6-C7-C8-O9 -2°; C7-C8-O10-C11 -180° | 2.2 |
| 3 | C1-C2-C3-C4 -114°; C2-C3-O5-C6 -159°; C3-O5-C6-C7 0°; C6-C7-C8-O9 1°; C7-C8-O10-C11 180° | 3.2 |
| 4 | C1-C2-C3-C4 121°; C2-C3-O5-C6 -158°; C3-O5-C6-C7 0°; C6-C7-C8-O9 -179°; C7-C8-O10-C11 -179° | 5.8 |
| 5 | C1-C2-C3-C4 -114°; C2-C3-O5-C6 -162°; C3-O5-C6-C7 -172°; C6-C7-C8-O9 0°; C7-C8-O10-C11 -180° | 6.4 |

C=C[C@H](C)O/C=C/[C@@H]1CO1:

| conformer | shape | energy above the lowest (kJ/mol) |
| --- | --- | --- |
| 1 | C1-C2-C3-C4 -105°; C2-C3-O5-C6 -74°; C3-O5-C6-C7 0°; C6-C7-C8-C9 73° | 0.0 |
| 2 | C1-C2-C3-C4 -119°; C2-C3-O5-C6 -69°; C3-O5-C6-C7 -179°; C6-C7-C8-C9 71° | 1.2 |
| 3 | C1-C2-C3-C4 114°; C2-C3-O5-C6 -76°; C3-O5-C6-C7 173°; C6-C7-C8-C9 72° | 1.7 |
| 4 | C1-C2-C3-C4 -107°; C2-C3-O5-C6 -74°; C3-O5-C6-C7 0°; C6-C7-C8-C9 -35° | 3.2 |
| 5 | C1-C2-C3-C4 -10°; C2-C3-O5-C6 -156°; C3-O5-C6-C7 0°; C6-C7-C8-C9 73° | 5.5 |

C=C[C@H](C)O/C=C\[C@H]1CO1:

| conformer | shape | energy above the lowest (kJ/mol) |
| --- | --- | --- |
| 1 | C1-C2-C3-C4 -119°; C2-C3-O5-C6 -67°; C3-O5-C6-C7 168°; C6-C7-C8-C9 153° | 0.0 |
| 2 | C1-C2-C3-C4 -119°; C2-C3-O5-C6 -66°; C3-O5-C6-C7 176°; C6-C7-C8-C9 151° | 0.1 |
| 3 | C1-C2-C3-C4 -114°; C2-C3-O5-C6 -165°; C3-O5-C6-C7 -169°; C6-C7-C8-C9 149° | 5.5 |
| 4 | C1-C2-C3-C4 -10°; C2-C3-O5-C6 -158°; C3-O5-C6-C7 -166°; C6-C7-C8-C9 153° | 5.9 |
| 5 | C1-C2-C3-C4 -6°; C2-C3-O5-C6 63°; C3-O5-C6-C7 161°; C6-C7-C8-C9 150° | 6.0 |

C=C[C@H](C)O/C=C\[C@@H]1CO1:

| conformer | shape | energy above the lowest (kJ/mol) |
| --- | --- | --- |
| 1 | C1-C2-C3-C4 -119°; C2-C3-O5-C6 -70°; C3-O5-C6-C7 -169°; C6-C7-C8-C9 -151° | 0.0 |
| 2 | C1-C2-C3-C4 -119°; C2-C3-O5-C6 -69°; C3-O5-C6-C7 -177°; C6-C7-C8-C9 -151° | 0.0 |
| 3 | C1-C2-C3-C4 -119°; C2-C3-O5-C6 -70°; C3-O5-C6-C7 175°; C6-C7-C8-C9 -152° | 0.3 |
| 4 | C1-C2-C3-C4 -11°; C2-C3-O5-C6 -161°; C3-O5-C6-C7 -160°; C6-C7-C8-C9 -148° | 4.8 |
| 5 | C1-C2-C3-C4 137°; C2-C3-O5-C6 68°; C3-O5-C6-C7 175°; C6-C7-C8-C9 -149° | 8.8 |

C=C[C@H](C)O/C=C/CC#N:

| conformer | shape | energy above the lowest (kJ/mol) |
| --- | --- | --- |
| 1 | C1-C2-C3-C4 -123°; C2-C3-O5-C6 -69°; C3-O5-C6-C7 -178°; C6-C7-C8-C9 0° | 0.0 |
| 2 | C1-C2-C3-C4 -110°; C2-C3-O5-C6 -77°; C3-O5-C6-C7 2°; C6-C7-C8-C9 117° | 0.4 |
| 3 | C1-C2-C3-C4 -108°; C2-C3-O5-C6 -74°; C3-O5-C6-C7 -1°; C6-C7-C8-C9 -120° | 0.6 |
| 4 | C1-C2-C3-C4 122°; C2-C3-O5-C6 -159°; C3-O5-C6-C7 2°; C6-C7-C8-C9 121° | 4.1 |
| 5 | C1-C2-C3-C4 -114°; C2-C3-O5-C6 -158°; C3-O5-C6-C7 -1°; C6-C7-C8-C9 -119° | 4.9 |